Enthalpies of homolysis (calculated, isolated molecules, 298.15 K, some bonds left out, machine-learned potential, ±0.6 kcal/mol)

**Nc1ccc(C=Cc2cccc([N+](=O)[O-])c2)cc1**

bond: radicals formed | enthalpy of homolysis (kcal/mol)
C-C: Nc1cc[c]cc1 + [CH]=Cc1cccc([N+](=O)[O-])c1 | 118.9
C-C: [CH]=Cc1ccc(N)cc1 + O=[N+]([O-])c1c[c]ccc1 | 118.4
C-H: Nc1ccc(C=Cc2cc[c]c([N+](=O)[O-])c2)cc1 + hydrogen atom, [H] | 115.9
C-H: Nc1ccc(C=Cc2[c]c([N+](=O)[O-])ccc2)cc1 + hydrogen atom, [H] | 114.6
C-H: Nc1ccc(C=Cc2c[c]cc([N+](=O)[O-])c2)cc1 + hydrogen atom, [H] | 113.3
C-H: Nc1[c]cc(C=Cc2cccc([N+](=O)[O-])c2)cc1 + hydrogen atom, [H] | 113.2
C-H: Nc1ccc(C=Cc2[c]ccc([N+](=O)[O-])c2)cc1 + hydrogen atom, [H] | 112.6
C-H: Nc1c[c]c(C=Cc2cccc([N+](=O)[O-])c2)cc1 + hydrogen atom, [H] | 111.8
C-N: amino radical, [NH2] + O=[N+]([O-])c1cccc(C=Cc2cc[c]cc2)c1 | 105.1
C-H: Nc1ccc(C=[C]c2cccc([N+](=O)[O-])c2)cc1 + hydrogen atom, [H] | 104.7
C-H: Nc1ccc([C]=Cc2cccc([N+](=O)[O-])c2)cc1 + hydrogen atom, [H] | 103.2
N-H: [NH]c1ccc(C=Cc2cccc([N+](=O)[O-])c2)cc1 + hydrogen atom, [H] | 88.8
C-N: Nc1ccc(C=Cc2c[c]ccc2)cc1 + O=[N+][O-] | 73.9

**CC(N)C(=O)OCF**

C-F: [CH2]OC(=O)C(C)N + fluorine atom, [F] | 115.1
C-H: [CH2]C(N)C(=O)OCF + hydrogen atom, [H] | 102.6
C-H: CC(N)C(=O)O[CH]F + hydrogen atom, [H] | 101.7
N-H: CC([NH])C(=O)OCF + hydrogen atom, [H] | 101.6
C-O: CC(N)[C]=O + [O]CF | 93.9
C-C: C[CH]N + O=[C]OCF | 86.7
C-N: C[CH]C(=O)OCF + amino radical, [NH2] | 79.5
C-H: C[C](N)C(=O)OCF + hydrogen atom, [H] | 78.1
C-C: methyl radical, [CH3] + N[CH]C(=O)OCF | 70.3

**NCc1cc(Cc2ccccc2)no1**

C-H: NCc1[c]c(Cc2ccccc2)no1 + hydrogen atom, [H] | 121.3
C-H: NCc1cc(Cc2cc[c]cc2)no1 + hydrogen atom, [H] | 112.9
C-H: NCc1cc(Cc2[c]cccc2)no1 + hydrogen atom, [H] | 112.7
C-H: NCc1cc(Cc2c[c]ccc2)no1 + hydrogen atom, [H] | 112.6
C-C: [CH2]N + [c]1cc(Cc2ccccc2)no1 | 103.5
N-H: [NH]Cc1cc(Cc2ccccc2)no1 + hydrogen atom, [H] | 100.8
C-C: NCc1c[c]no1 + benzyl radical, [CH2]c1ccccc1 | 97.0
C-C: [CH2]c1cc(CN)on1 + phenyl radical, [c]1ccccc1 | 94.1
C-H: NCc1cc([CH]c2ccccc2)no1 + hydrogen atom, [H] | 84.6
C-H: N[CH]c1cc(Cc2ccccc2)no1 + hydrogen atom, [H] | 81.1
C-N: amino radical, [NH2] + [CH2]c1cc(Cc2ccccc2)no1 | 73.0

**CC(=O)CCC(=O)ON=Cc1ccc(C)cc1**

C-C: [CH]=NOC(=O)CCC(C)=O + Cc1cc[c]cc1 | 113.1
C-H: CC(=O)CCC(=O)ON=Cc1[c]cc(C)cc1 + hydrogen atom, [H] | 113.0
C-H: CC(=O)CCC(=O)ON=Cc1c[c]c(C)cc1 + hydrogen atom, [H] | 112.7
C-C: CC(=O)CCC(=O)ON=Cc1cc[c]cc1 + methyl radical, [CH3] | 103.8
C-H: CC(=O)CCC(=O)ON=[C]c1ccc(C)cc1 + hydrogen atom, [H] | 103.2
C-H: [CH2]C(=O)CCC(=O)ON=Cc1ccc(C)cc1 + hydrogen atom, [H] | 97.0
C-H: CC(=O)C[CH]C(=O)ON=Cc1ccc(C)cc1 + hydrogen atom, [H] | 95.3
C-H: CC(=O)[CH]CC(=O)ON=Cc1ccc(C)cc1 + hydrogen atom, [H] | 93.5
C-C: [CH2]CC(C)=O + Cc1ccc(C=NO[C]=O)cc1 | 92.9
C-H: [CH2]c1ccc(C=NOC(=O)CCC(C)=O)cc1 + hydrogen atom, [H] | 88.3
C-C: methyl radical, [CH3] + Cc1ccc(C=NOC(=O)CC[C]=O)cc1 | 86.0
C-C: acetyl radical, C[C]=O + [CH2]CC(=O)ON=Cc1ccc(C)cc1 | 85.2
C-C: [CH2]C(C)=O + [CH2]C(=O)ON=Cc1ccc(C)cc1 | 82.2
C-O: CC(=O)CC[C]=O + Cc1ccc(C=N[O])cc1 | 73.0
N-O: CC(=O)CCC([O])=O + Cc1ccc(C=[N])cc1 | 52.8

**CC(=O)c1ccc2ccc(Br)cc2n1**

C-H: CC(=O)c1ccc2ccc(Br)[c]c2n1 + hydrogen atom, [H] | 116.2
C-H: CC(=O)c1[c]cc2ccc(Br)cc2n1 + hydrogen atom, [H] | 115.4
C-H: CC(=O)c1ccc2c[c]c(Br)cc2n1 + hydrogen atom, [H] | 114.4
C-H: CC(=O)c1ccc2[c]cc(Br)cc2n1 + hydrogen atom, [H] | 113.2
C-H: CC(=O)c1c[c]c2ccc(Br)cc2n1 + hydrogen atom, [H] | 112.6
C-H: [CH2]C(=O)c1ccc2ccc(Br)cc2n1 + hydrogen atom, [H] | 95.6
C-C: acetyl radical, C[C]=O + Brc1ccc2cc[c]nc2c1 | 93.1
C-C: methyl radical, [CH3] + O=[C]c1ccc2ccc(Br)cc2n1 | 89.0
C-Br: CC(=O)c1ccc2cc[c]cc2n1 + bromine atom, [Br] | 81.9

**C=NC(=O)CS(C)(=O)=O**

C-H: [CH2]S(=O)(=O)CC(=O)N=C + hydrogen atom, [H] | 104.7
C-H: [CH]=NC(=O)CS(C)(=O)=O + hydrogen atom, [H] | 100.6
C-H: C=NC(=O)[CH]S(C)(=O)=O + hydrogen atom, [H] | 100.0
C-N: C=[N] + CS(=O)(=O)C[C]=O | 77.2
C-S: C=NC(=O)C[S](=O)=O + methyl radical, [CH3] | 74.5
C-C: C=N[C]=O + [CH2]S(C)(=O)=O | 72.3
C-S: [CH2]C(=O)N=C + C[S](=O)=O | 65.8

**CC(C)(C)CNC(=O)c1cccc(C2CC2)c1**

C-C: CC(C)(C)CNC(=O)c1c[c]ccc1 + [CH]1CC1 | 112.8
C-H: CC(C)(C)CNC(=O)c1c[c]cc(C2CC2)c1 + hydrogen atom, [H] | 112.6
C-H: CC(C)(C)CNC(=O)c1cc[c]c(C2CC2)c1 + hydrogen atom, [H] | 112.2
C-H: CC(C)(C)CNC(=O)c1[c]ccc(C2CC2)c1 + hydrogen atom, [H] | 110.9
C-H: CC(C)(C)CNC(=O)c1[c]c(C2CC2)ccc1 + hydrogen atom, [H] | 110.0
C-H: CC(C)(C)CNC(=O)c1cccc(C2[CH]C2)c1 + hydrogen atom, [H] | 108.3
N-H: CC(C)(C)C[N]C(=O)c1cccc(C2CC2)c1 + hydrogen atom, [H] | 105.4
C-H: [CH2]C(C)(C)CNC(=O)c1cccc(C2CC2)c1 + hydrogen atom, [H] | 101.6
C-C: CC(C)(C)CN[C]=O + [c]1cccc(C2CC2)c1 | 101.1
C-H: CC(C)(C)CNC(=O)c1cccc([C]2CC2)c1 + hydrogen atom, [H] | 97.7
C-N: CC(C)(C)C[NH] + O=[C]c1cccc(C2CC2)c1 | 96.0
C-N: [CH2]C(C)(C)C + [NH]C(=O)c1cccc(C2CC2)c1 | 95.9
C-H: CC(C)(C)[CH]NC(=O)c1cccc(C2CC2)c1 + hydrogen atom, [H] | 93.9
C-C: methyl radical, [CH3] + C[C](C)CNC(=O)c1cccc(C2CC2)c1 | 88.1
C-C: tert-butyl radical, C[C](C)C + [CH2]NC(=O)c1cccc(C2CC2)c1 | 80.8

**O=Cc1ccc2c(C3CC3)c[nH]c2c1**

C-C: O=Cc1ccc2[c]c[nH]c2c1 + [CH]1CC1 | 119.8
C-H: O=Cc1ccc2c(C3CC3)[c][nH]c2c1 + hydrogen atom, [H] | 119.2
C-H: O=Cc1[c]c2[nH]cc(C3CC3)c2cc1 + hydrogen atom, [H] | 114.4
C-H: O=Cc1[c]cc2c(C3CC3)c[nH]c2c1 + hydrogen atom, [H] | 113.7
C-H: O=Cc1c[c]c2c(C3CC3)c[nH]c2c1 + hydrogen atom, [H] | 113.0
C-H: O=Cc1ccc2c(C3[CH]C3)c[nH]c2c1 + hydrogen atom, [H] | 108.9
C-C: formyl radical, [CH]=O + [c]1ccc2c(C3CC3)c[nH]c2c1 | 101.0
C-H: O=Cc1ccc2c([C]3CC3)c[nH]c2c1 + hydrogen atom, [H] | 97.7
C-H: O=[C]c1ccc2c(C3CC3)c[nH]c2c1 + hydrogen atom, [H] | 90.8
N-H: O=Cc1ccc2c(c1)[N]C=C2C1CC1 + hydrogen atom, [H] | 89.3